## Calculated bond strengths (gas phase, 298.15 K, ±0.5 kcal/mol)

### CC(=O)Nc1cnc[nH]1

bond: radicals formed, bond dissociation enthalpy (kcal/mol)
C-N: CC([NH])=O + [c]1cnc[nH]1, 118.6
C-H: CC(=O)Nc1[c]nc[nH]1 + [H] (hydrogen atom), 117.6
C-H: CC(=O)Nc1cn[c][nH]1 + [H] (hydrogen atom), 117.1
C-H: [CH2]C(=O)Nc1cnc[nH]1 + [H] (hydrogen atom), 97.6
C-C: [CH3] (methyl radical) + O=[C]Nc1cnc[nH]1, 91.0
N-H: CC(=O)NC1=CN=C[N]1 + [H] (hydrogen atom), 86.8
N-H: CC(=O)[N]c1cnc[nH]1 + [H] (hydrogen atom), 84.8
C-N: C[C]=O (acetyl radical) + [NH]c1cnc[nH]1, 76.6

### CC(=O)Oc1cnc[nH]1

C-H: CC(=O)Oc1[c]nc[nH]1 + [H] (hydrogen atom), 118.5
C-H: CC(=O)Oc1cn[c][nH]1 + [H] (hydrogen atom), 116.7
C-O: CC([O])=O + [c]1cnc[nH]1, 105.5
C-H: [CH2]C(=O)Oc1cnc[nH]1 + [H] (hydrogen atom), 98.0
C-C: [CH3] (methyl radical) + O=[C]Oc1cnc[nH]1, 96.7
N-H: CC(=O)OC1=CN=C[N]1 + [H] (hydrogen atom), 89.6
C-O: C[C]=O (acetyl radical) + [O]c1cnc[nH]1, 60.8

### CC(C)(C)c1cnc[nH]1

C-H: CC(C)(C)c1[c]nc[nH]1 + [H] (hydrogen atom), 117.1
C-H: CC(C)(C)c1cn[c][nH]1 + [H] (hydrogen atom), 116.2
C-C: C[C](C)C (tert-butyl radical) + [c]1cnc[nH]1, 108.1
C-H: [CH2]C(C)(C)c1cnc[nH]1 + [H] (hydrogen atom), 102.0
N-H: CC(C)(C)C1=CN=C[N]1 + [H] (hydrogen atom), 92.7
C-C: [CH3] (methyl radical) + C[C](C)c1cnc[nH]1, 75.3

### CC(C)c1cnc[nH]1

C-H: CC(C)c1[c]nc[nH]1 + [H] (hydrogen atom), 117.5
C-H: CC(C)c1cn[c][nH]1 + [H] (hydrogen atom), 116.3
C-C: C[CH]C (isopropyl radical) + [c]1cnc[nH]1, 109.1
C-H: [CH2]C(C)c1cnc[nH]1 + [H] (hydrogen atom), 101.4
N-H: CC(C)C1=CN=C[N]1 + [H] (hydrogen atom), 92.8
C-H: C[C](C)c1cnc[nH]1 + [H] (hydrogen atom), 84.8
C-C: [CH3] (methyl radical) + C[CH]c1cnc[nH]1, 75.4

### COc1ccc(-c2cnc[nH]2)cc1

C-C: COc1cc[c]cc1 + [c]1cnc[nH]1, 127.3
C-H: COc1ccc(-c2[c]nc[nH]2)cc1 + [H] (hydrogen atom), 117.2
C-H: COc1ccc(-c2cn[c][nH]2)cc1 + [H] (hydrogen atom), 116.6
C-H: COc1[c]cc(-c2cnc[nH]2)cc1 + [H] (hydrogen atom), 112.6
C-H: COc1c[c]c(-c2cnc[nH]2)cc1 + [H] (hydrogen atom), 111.5
C-O: C[O] (methoxy radical) + [c]1ccc(-c2cnc[nH]2)cc1, 102.1
C-H: [CH2]Oc1ccc(-c2cnc[nH]2)cc1 + [H] (hydrogen atom), 97.6
N-H: COc1ccc(C2=CN=C[N]2)cc1 + [H] (hydrogen atom), 87.6
C-O: [CH3] (methyl radical) + [O]c1ccc(-c2cnc[nH]2)cc1, 61.2

### CP(C)c1cnc[nH]1

C-H: CP(C)c1[c]nc[nH]1 + [H] (hydrogen atom), 116.7
C-H: CP(C)c1cn[c][nH]1 + [H] (hydrogen atom), 116.3
C-H: [CH2]P(C)c1cnc[nH]1 + [H] (hydrogen atom), 97.6
C-P: C[P]C + [c]1cnc[nH]1, 94.9
N-H: CP(C)C1=CN=C[N]1 + [H] (hydrogen atom), 92.8
C-P: [CH3] (methyl radical) + C[P]c1cnc[nH]1, 69.0

### CS(=O)(=O)c1cnc[nH]1

C-H: CS(=O)(=O)c1[c]nc[nH]1 + [H] (hydrogen atom), 118.3
C-H: CS(=O)(=O)c1cn[c][nH]1 + [H] (hydrogen atom), 117.6
C-H: [CH2]S(=O)(=O)c1cnc[nH]1 + [H] (hydrogen atom), 103.8
N-H: CS(=O)(=O)C1=CN=C[N]1 + [H] (hydrogen atom), 99.0
C-S: C[S](=O)=O + [c]1cnc[nH]1, 89.3
C-S: [CH3] (methyl radical) + O=[S](=O)c1cnc[nH]1, 72.9

### Cc1ccc(-c2cnc[nH]2)cc1

C-C: Cc1cc[c]cc1 + [c]1cnc[nH]1, 126.7
C-H: Cc1ccc(-c2[c]nc[nH]2)cc1 + [H] (hydrogen atom), 117.1
C-H: Cc1ccc(-c2cn[c][nH]2)cc1 + [H] (hydrogen atom), 116.6
C-H: Cc1[c]cc(-c2cnc[nH]2)cc1 + [H] (hydrogen atom), 112.6
C-H: Cc1c[c]c(-c2cnc[nH]2)cc1 + [H] (hydrogen atom), 111.4
C-C: [CH3] (methyl radical) + [c]1ccc(-c2cnc[nH]2)cc1, 103.7
N-H: Cc1ccc(C2=CN=C[N]2)cc1 + [H] (hydrogen atom), 88.8
C-H: [CH2]c1ccc(-c2cnc[nH]2)cc1 + [H] (hydrogen atom), 88.3